# Conformers (computed, isolated molecules, atoms numbered as in the SMILES, hydrogens last, from a machine-learned potential, ±0.4 kJ/mol)

## CP(C)CN(c1ccc(/N=N/c2ccccn2)s1)[C@H]1CCCS1

| conformer | shape | relative energy (kJ/mol) |
| --- | --- | --- |
| 1 | C1-P2-C4-N5 177°; P2-C4-N5-C6 -99°; C4-N5-C6-C7 -4°; C8-C9-N10-N11 -179°; N10-N11-C12-C13 -165° | 0.00 |
| 2 | C1-P2-C4-N5 -78°; P2-C4-N5-C6 -77°; C4-N5-C6-C7 171°; C8-C9-N10-N11 6°; N10-N11-C12-C13 11° | 12.26 |
| 3 | C1-P2-C4-N5 -122°; P2-C4-N5-C6 -69°; C4-N5-C6-C7 164°; C8-C9-N10-N11 1°; N10-N11-C12-C13 -8° | 13.92 |
| 4 | C1-P2-C4-N5 177°; P2-C4-N5-C6 76°; C4-N5-C6-C7 -176°; C8-C9-N10-N11 -6°; N10-N11-C12-C13 -7° | 14.25 |
| 5 | C1-P2-C4-N5 -76°; P2-C4-N5-C6 -82°; C4-N5-C6-C7 13°; C8-C9-N10-N11 2°; N10-N11-C12-C13 -166° | 14.52 |

## CP(C)CN(c1cccnc1)[C@](C)(Br)[C@H]1CC[C@H]([N+](=O)[O-])C1

| conformer | shape | relative energy (kJ/mol) |
| --- | --- | --- |
| 1 | C1-P2-C4-N5 -168°; P2-C4-N5-C6 -67°; C4-N5-C6-C7 -67°; C4-N5-C12-C13 -179°; N5-C12-C15-C16 -172° | 0.00 |
| 2 | C1-P2-C4-N5 -167°; P2-C4-N5-C6 -62°; C4-N5-C6-C7 110°; C4-N5-C12-C13 -180°; N5-C12-C15-C16 -172° | 2.97 |
| 3 | C1-P2-C4-N5 75°; P2-C4-N5-C6 75°; C4-N5-C6-C7 62°; C4-N5-C12-C13 56°; N5-C12-C15-C16 72° | 13.79 |
| 4 | C1-P2-C4-N5 171°; P2-C4-N5-C6 -115°; C4-N5-C6-C7 -59°; C4-N5-C12-C13 175°; N5-C12-C15-C16 177° | 13.99 |
| 5 | C1-P2-C4-N5 -35°; P2-C4-N5-C6 -93°; C4-N5-C6-C7 -60°; C4-N5-C12-C13 177°; N5-C12-C15-C16 70° | 17.00 |

## CP(C)CN(c1cccnc1)[C@](C)(Br)[C@H]1CC[C@@H]([N+](=O)[O-])C1

| conformer | shape | relative energy (kJ/mol) |
| --- | --- | --- |
| 1 | C1-P2-C4-N5 90°; P2-C4-N5-C6 -64°; C4-N5-C6-C7 -68°; C4-N5-C12-C13 178°; N5-C12-C15-C16 -174° | 0.00 |
| 2 | C1-P2-C4-N5 174°; P2-C4-N5-C6 66°; C4-N5-C6-C7 70°; C4-N5-C12-C13 51°; N5-C12-C15-C16 173° | 2.52 |
| 3 | C1-P2-C4-N5 180°; P2-C4-N5-C6 77°; C4-N5-C6-C7 -97°; C4-N5-C12-C13 55°; N5-C12-C15-C16 -179° | 8.18 |
| 4 | C1-P2-C4-N5 -115°; P2-C4-N5-C6 -97°; C4-N5-C6-C7 -71°; C4-N5-C12-C13 175°; N5-C12-C15-C16 177° | 10.74 |
| 5 | C1-P2-C4-N5 -172°; P2-C4-N5-C6 -105°; C4-N5-C6-C7 -64°; C4-N5-C12-C13 176°; N5-C12-C15-C16 -61° | 11.51 |

## CP(C)CN(c1cccnc1)[C@](C)(Br)[C@@H]1CC[C@@H]([N+](=O)[O-])C1

| conformer | shape | relative energy (kJ/mol) |
| --- | --- | --- |
| 1 | C1-P2-C4-N5 -89°; P2-C4-N5-C6 -82°; C4-N5-C6-C7 -66°; C4-N5-C12-C13 169°; N5-C12-C15-C16 -77° | 0.00 |
| 2 | C1-P2-C4-N5 178°; P2-C4-N5-C6 73°; C4-N5-C6-C7 -119°; C4-N5-C12-C13 57°; N5-C12-C15-C16 -166° | 1.40 |
| 3 | C1-P2-C4-N5 75°; P2-C4-N5-C6 72°; C4-N5-C6-C7 62°; C4-N5-C12-C13 56°; N5-C12-C15-C16 -168° | 4.17 |
| 4 | C1-P2-C4-N5 40°; P2-C4-N5-C6 89°; C4-N5-C6-C7 -122°; C4-N5-C12-C13 57°; N5-C12-C15-C16 -167° | 7.17 |
| 5 | C1-P2-C4-N5 -80°; P2-C4-N5-C6 -70°; C4-N5-C6-C7 -64°; C4-N5-C12-C13 167°; N5-C12-C15-C16 -171° | 8.18 |

## CP(C)CN(c1ncno1)c1onnc1CO

| conformer | shape | relative energy (kJ/mol) |
| --- | --- | --- |
| 1 | C1-P2-C4-N5 -56°; P2-C4-N5-C6 -95°; C4-N5-C6-N7 176°; C4-N5-C11-O12 35°; N14-C15-C16-O17 -142°; hydrogen bond O17-H···N7 2.10 Å | 0.00 |
| 2 | C1-P2-C4-N5 80°; P2-C4-N5-C6 92°; C4-N5-C6-N7 179°; C4-N5-C11-O12 -42°; N14-C15-C16-O17 -86°; hydrogen bond O17-H···N7 2.03 Å | 0.13 |
| 3 | C1-P2-C4-N5 79°; P2-C4-N5-C6 -104°; C4-N5-C6-N7 -179°; C4-N5-C11-O12 43°; N14-C15-C16-O17 85°; hydrogen bond O17-H···N7 2.03 Å | 0.64 |

## CP(C)CN[C@]12CCC[C@H]1[C@@H](C(C)(C)C)CC2

| conformer | shape | relative energy (kJ/mol) |
| --- | --- | --- |
| 1 | C1-P2-C4-N5 177°; P2-C4-N5-C6 -171°; C4-N5-C6-C7 177°; C10-C11-C12-C13 -51° | 0.00 |
| 2 | C1-P2-C4-N5 53°; P2-C4-N5-C6 -167°; C4-N5-C6-C7 -64°; C10-C11-C12-C13 71° | 0.55 |
| 3 | C1-P2-C4-N5 177°; P2-C4-N5-C6 175°; C4-N5-C6-C7 57°; C10-C11-C12-C13 -167° | 1.00 |
| 4 | C1-P2-C4-N5 -53°; P2-C4-N5-C6 170°; C4-N5-C6-C7 -78°; C10-C11-C12-C13 -51° | 1.18 |
| 5 | C1-P2-C4-N5 49°; P2-C4-N5-C6 166°; C4-N5-C6-C7 53°; C10-C11-C12-C13 -56° | 8.14 |